## Isomers (calculated, isolated molecules, 298.15 K, machine-learned potential, ±1.2 kJ/mol)

### C14H17N3O5S

isomer: enthalpy above the lowest of these (kJ/mol)
- COC(=O)[C@@]1(NC(=O)c2conn2)SCC[C@H]2CC[C@]21C(C)=O: 0
- COC(=O)[C@@]1(NC(=O)c2conn2)SCC[C@H]2CC[C@@]21C(C)=O: 22
- COC(=O)[C@@]1(NC(=O)c2conn2)SCC[C@@H]2CC[C@]21C(C)=O: 27
- COC(=O)[C@@]1(NC(=O)c2conn2)SCC[C@@H]2CC[C@@]21C(C)=O: 0

### C4H6N2O6S

- CS(=O)(=O)/C=N\OC(=O)C[N+](=O)[O-]: 11
- CS(=O)(=O)/C=N/OC(=O)C[N+](=O)[O-]: 0